**Geometry and vibrations, calculated (gas phase, Å, at the energy minimum)**

**C=Cc1cc(CC)n[nH]1, C7H10N2**

19
C=Cc1cc(CC)n[nH]1 C7H10N2
C -2.8933 0.2805 -1.1545
N 0.8034 0.6704 1.2087
H 0.1673 -1.4168 -1.1644
H -3.9520 0.0810 -1.3145
H 1.3259 1.2224 1.8615
C -2.3899 -0.4242 0.1034
C 3.7046 0.3538 0.4880
C -0.9373 -0.1820 0.3451
H -2.7555 1.3571 -1.0679
H 4.7246 0.1524 0.2004
H -2.5678 -1.4974 0.0184
C 1.2837 -0.1433 0.2377
C 2.6919 -0.3207 -0.0663
H 2.9015 -1.0717 -0.8166
C 0.1707 -0.7148 -0.3484
N -0.5405 0.6602 1.2957
H 3.5497 1.1223 1.2333
H -2.9397 -0.0717 0.9750
H -2.3473 -0.0573 -2.0347

Vibrational wavenumbers, cm⁻¹: 29, 49, 130, 174, 230, 238, 340, 413, 472, 496, 591, 616, 707, 731, 744, 790, 817, 911, 972, 1009, 1012, 1026, 1061, 1072, 1096, 1163, 1192, 1278, 1316, 1334, 1353, 1407, 1413, 1467, 1488, 1491, 1505, 1505, 1524, 1595, 1695, 3040, 3050, 3098, 3119, 3125, 3153, 3181, 3248, 3255, 3689
Zero-point energy: 4.365 eV
Entropy at 298.15 K (vibrations below 60 cm^-1 counted as 60): 392.8 J/(mol K)
Rotational constants (GHz): 5.073, 0.869, 0.790

**CSCC#CCS, C5H8S2**

15
CSCC#CCS C5H8S2
H -2.1204 0.6983 1.7925
H 1.1182 2.2894 -1.9753
C -1.7285 0.1107 0.9636
C 1.3990 1.9396 -0.9829
H -0.2067 -3.2409 0.5059
H -2.5505 -0.0867 0.2754
C -0.5911 -2.2707 0.2019
H 2.9227 0.4233 0.0114
S 2.7445 0.7438 -1.2746
C -0.6566 0.8225 0.2831
H 1.7848 2.7909 -0.4277
C 0.2591 1.3455 -0.3036
H -1.4080 -2.4164 -0.5020
S -1.1727 -1.4540 1.6958
H 0.2063 -1.6954 -0.2635

Vibrational wavenumbers, cm⁻¹: 28, 45, 84, 159, 178, 194, 248, 270, 350, 385, 510, 686, 707, 752, 797, 800, 863, 983, 1009, 1012, 1172, 1208, 1219, 1269, 1284, 1359, 1463, 1474, 1475, 1494, 2312, 2708, 3042, 3055, 3072, 3109, 3121, 3132, 3149
Zero-point energy: 3.110 eV
Entropy at 298.15 K (vibrations below 60 cm^-1 counted as 60): 411.0 J/(mol K)
Rotational constants (GHz): 3.305, 0.752, 0.647

**NN[C@H]1CC[C@H]2NCNC[C@H]2SC1, C8H18N4S**

31
NN[C@H]1CC[C@H]2NCNC[C@H]2SC1 C8H18N4S
S -1.4247 0.0100 1.0580
H 2.4692 -0.1178 -0.8551
H 0.0605 -1.5993 1.9571
C -0.7118 -1.6483 1.1902
C 1.6276 -0.3385 -0.1982
N -0.7984 -3.4923 -2.0119
H 1.9409 1.5827 0.6403
H -0.2120 1.2922 -1.2788
C 0.0699 0.9837 1.4084
C 1.0828 1.0173 0.2547
H -1.5017 -2.3032 1.5554
C 0.1558 3.1142 -0.4915
H 0.4918 -3.0717 0.1761
H 0.5297 2.9351 2.1502
H 1.0451 3.6633 -0.1736
H -0.0518 -0.6446 -1.5284
N 0.5866 1.7790 -0.8878
H -1.4681 -4.2145 -2.2339
H -1.1174 2.4237 2.5139
C 0.6521 -1.2497 -0.9509
H -0.2604 3.6173 -1.3618
H 2.0375 -0.8653 0.6691
H -1.9100 -2.0743 -1.0904
C -0.1552 -2.2354 -0.1016
N -1.2716 -2.8248 -0.8381
H 1.2100 -1.8363 -1.6807
C -0.3466 2.4210 1.7446
H -0.7473 -2.8634 -2.8059
H -1.7023 2.8229 0.2824
N -0.8091 3.1845 0.5951
H 0.5291 0.5325 2.2931

Vibrational wavenumbers, cm⁻¹: 49, 103, 128, 143, 159, 216, 247, 267, 288, 302, 326, 341, 394, 419, 456, 481, 556, 594, 600, 665, 705, 752, 759, 774, 818, 830, 866, 883, 918, 944, 950, 965, 1004, 1016, 1026, 1074, 1096, 1116, 1124, 1142, 1150, 1166, 1170, 1219, 1231, 1252, 1256, 1277, 1292, 1309, 1315, 1332, 1349, 1356, 1364, 1375, 1381, 1391, 1399, 1405, 1455, 1477, 1482, 1484, 1494, 1500, 1503, 1522, 1673, 2988, 3020, 3024, 3032, 3034, 3041, 3042, 3061, 3080, 3091, 3098, 3114, 3117, 3433, 3465, 3504, 3510, 3582
Zero-point energy: 7.582 eV
Entropy at 298.15 K (vibrations below 60 cm^-1 counted as 60): 455.4 J/(mol K)
Rotational constants (GHz): 1.343, 0.464, 0.415